Proton affinities, computed (isolated molecules, 298.15 K, ±2 kJ/mol):

CC#CCSCCOC:

ion formed: atom; proton affinity (kJ/mol)
- CC#CC[SH+]CCOC: S; 872
- CC#CCSCC[OH+]C: O; 863

CC(N)(O)Br:

- CC([NH3+])(O)Br: N; 858

C=Cc1cnns1:

- C=Cc1c[nH+]ns1: N; 879
- C=Cc1cn[nH+]s1: N; 860

C=C(C=CS(C)=O)CO:

- C=C(C=CS(C)=[OH+])CO: O; 924

CNc1ccc(N)nn1:

- CNc1ccc(N)n[nH+]1: N; 991
- CNc1ccc(N)[nH+]n1: N; 986
- C[NH2+]c1ccc(N)nn1: N; 910
- CNc1ccc([NH3+])nn1: N; 888

CC(C)(O)CC(F)(F)F:

- CC(C)([OH2+])CC(F)(F)F: O; 792

N#CCC1C=CCOO1:

- [NH+]#CCC1C=CCOO1: N; 807
- N#CCC1C=CC[OH+]O1: O; 766
- N#CCC1C=CCO[OH+]1: O; 746

c1nc2c(o1)SC2:

- c1[nH+]c2c(o1)SC2: N; 873
- c1nc2c(o1)[SH+]C2: S; 771

O=[N+]([O-])c1ccno1:

- O=[N+]([O-])c1cc[nH+]o1: N; 778

Cc1nc(C#N)c[nH]1:

- Cc1[nH]cc(C#N)[nH+]1: N; 903
- Cc1nc(C#[NH+])c[nH]1: N; 832

N#CCC(O)C(O)CF:

- [NH+]#CCC(O)C(O)CF: N; 812
- N#CCC(O)C([OH2+])CF: O; 794
- N#CCC([OH2+])C(O)CF: O; 773